Conformers (computed, gas phase, atoms numbered as in the SMILES, hydrogens last, from a machine-learned potential, ±0.004 eV)

CNC(=O)N(C(C)=O)[C@]1(N)CCC[C@]2(CN)CC[C@@H]([N+](=O)[O-])C[C@@H]21:

| conformer | shape | relative energy (eV) |
| --- | --- | --- |
| 1 | C1-N2-C3-O4 1°; N2-C3-N5-C6 58°; C3-N5-C6-C7 20°; C3-N5-C9-N10 -57°; N5-C9-N10-H32 52°; hydrogen bond N2-H···O22 2.26 Å; hydrogen bond N10-H···O4 2.06 Å | 0.000 |
| 2 | C1-N2-C3-O4 2°; N2-C3-N5-C6 83°; C3-N5-C6-C7 -9°; C3-N5-C9-N10 139°; N5-C9-N10-H32 -60°; hydrogen bond N10-H···O8 2.11 Å | 0.009 |
| 3 | C1-N2-C3-O4 7°; N2-C3-N5-C6 -164°; C3-N5-C6-C7 52°; C3-N5-C9-N10 -66°; N5-C9-N10-H32 -62°; hydrogen bond N2-H···N10 1.91 Å | 0.120 |
| 4 | C1-N2-C3-O4 10°; N2-C3-N5-C6 42°; C3-N5-C6-C7 152°; C3-N5-C9-N10 142°; N5-C9-N10-H32 69°; hydrogen bond N2-H···O8 1.85 Å | 0.146 |
| 5 | C1-N2-C3-O4 10°; N2-C3-N5-C6 42°; C3-N5-C6-C7 155°; C3-N5-C9-N10 141°; N5-C9-N10-H32 -174°; hydrogen bond N2-H···O8 1.83 Å | 0.176 |

CS(=O)(=O)/C=C/COO:

| conformer | shape | relative energy (eV) |
| --- | --- | --- |
| 1 | C1-S2-C5-C6 -114°; C5-C6-C7-O8 -3°; C6-C7-O8-O9 -71°; C7-O8-O9-H17 -123° | 0.000 |
| 2 | C1-S2-C5-C6 -116°; C5-C6-C7-O8 -3°; C6-C7-O8-O9 72°; C7-O8-O9-H17 121° | 0.014 |
| 3 | C1-S2-C5-C6 -115°; C5-C6-C7-O8 -1°; C6-C7-O8-O9 -176°; C7-O8-O9-H17 -116° | 0.031 |
| 4 | C1-S2-C5-C6 -109°; C5-C6-C7-O8 -126°; C6-C7-O8-O9 66°; C7-O8-O9-H17 125° | 0.042 |
| 5 | C1-S2-C5-C6 -114°; C5-C6-C7-O8 -4°; C6-C7-O8-O9 176°; C7-O8-O9-H17 121° | 0.043 |

CS(=O)(=O)/C=C\COO:

| conformer | shape | relative energy (eV) |
| --- | --- | --- |
| 1 | C1-S2-C5-C6 -57°; C5-C6-C7-O8 -15°; C6-C7-O8-O9 -77°; C7-O8-O9-H17 108°; hydrogen bond O9-H···O3 1.79 Å | 0.000 |
| 2 | C1-S2-C5-C6 -91°; C5-C6-C7-O8 47°; C6-C7-O8-O9 -142°; C7-O8-O9-H17 83°; hydrogen bond O9-H···O3 1.93 Å | 0.048 |
| 3 | C1-S2-C5-C6 171°; C5-C6-C7-O8 24°; C6-C7-O8-O9 71°; C7-O8-O9-H17 -116°; hydrogen bond O9-H···O3 1.88 Å | 0.090 |
| 4 | C1-S2-C5-C6 -113°; C5-C6-C7-O8 164°; C6-C7-O8-O9 66°; C7-O8-O9-H17 108° | 0.098 |
| 5 | C1-S2-C5-C6 -85°; C5-C6-C7-O8 129°; C6-C7-O8-O9 -70°; C7-O8-O9-H17 -127° | 0.099 |

COc1cc(F)c(/N=N/C2CCCCC2)c(/C=N\O)c1SC:

| conformer | shape | relative energy (eV) |
| --- | --- | --- |
| 1 | C1-O2-C3-C4 2°; C5-C7-N8-N9 -47°; N8-N9-C10-C11 -122°; C7-C16-C17-N18 -67°; C17-N18-O19-H39 179°; N9 on C10 equatorial | 0.000 |
| 2 | C1-O2-C3-C4 3°; C5-C7-N8-N9 -46°; N8-N9-C10-C11 118°; C7-C16-C17-N18 -64°; C17-N18-O19-H39 -178°; N9 on C10 equatorial | 0.002 |
| 3 | C1-O2-C3-C4 1°; C5-C7-N8-N9 -46°; N8-N9-C10-C11 -8°; C7-C16-C17-N18 -67°; C17-N18-O19-H39 -180°; N9 on C10 equatorial | 0.046 |
| 4 | C1-O2-C3-C4 -100°; C5-C7-N8-N9 -52°; N8-N9-C10-C11 -129°; C7-C16-C17-N18 -68°; C17-N18-O19-H39 179°; N9 on C10 equatorial | 0.092 |
| 5 | C1-O2-C3-C4 -94°; C5-C7-N8-N9 -50°; N8-N9-C10-C11 113°; C7-C16-C17-N18 -68°; C17-N18-O19-H39 -180°; N9 on C10 equatorial | 0.094 |

CSc1ccc(S(C)(=O)=O)nn1:

| conformer | shape | relative energy (eV) |
| --- | --- | --- |
| 1 | C1-S2-C3-C4 -180°; C5-C6-S7-C8 141° | 0.000 |
| 2 | C1-S2-C3-C4 1°; C5-C6-S7-C8 140° | 0.116 |

O=C1OC[C@H](c2ccc(F)cc2)[C@@H]1CO:

| conformer | shape | relative energy (eV) |
| --- | --- | --- |
| 1 | C4-C5-C6-C7 144°; C5-C13-C14-O15 176°; C13-C14-O15-H26 58°; hydrogen bond O15-H···O1 2.13 Å | 0.000 |
| 2 | C4-C5-C6-C7 147°; C5-C13-C14-O15 66°; C13-C14-O15-H26 -179° | 0.050 |
| 3 | C4-C5-C6-C7 149°; C5-C13-C14-O15 -75°; C13-C14-O15-H26 -67°; hydrogen bond O15-H···O1 2.26 Å | 0.090 |
| 4 | C4-C5-C6-C7 -47°; C5-C13-C14-O15 -62°; C13-C14-O15-H26 -152° | 0.092 |
| 5 | C4-C5-C6-C7 7°; C5-C13-C14-O15 -180°; C13-C14-O15-H26 46°; hydrogen bond O15-H···O1 2.18 Å | 0.129 |